Proton affinities of Oc1cccc(F)c1 (calculated, isolated molecules, 298.15 K, from a machine-learned potential, ±0.5 kcal/mol)

ion formed: atom; proton affinity (kcal/mol)
[OH2+]c1cccc(F)c1: O; 172.8